Computed conformers (gas phase, atoms numbered as in the SMILES, hydrogens last, machine-learned potential, ±0.4 kJ/mol):

CCc1ccc(S(N)(=O)=O)c(C(=O)NB(O)O)c1

conformer: shape, energy above the lowest (kJ/mol)
- 1: C1-C2-C3-C4 -93°; C5-C6-S7-N8 132°; C6-S7-N8-H26 125°; C6-C11-C12-O13 136°; C11-C12-N14-B15 -178°; hydrogen bond N14-H···O10 2.03 Å; hydrogen bond O17-H···O13 1.85 Å, 0.0
- 2: C1-C2-C3-C4 -87°; C5-C6-S7-N8 106°; C6-S7-N8-H26 76°; C6-C11-C12-O13 61°; C11-C12-N14-B15 23°; hydrogen bond N8-H···O13 2.09 Å, 16.0
- 3: C1-C2-C3-C4 90°; C5-C6-S7-N8 114°; C6-S7-N8-H26 -76°; C6-C11-C12-O13 64°; C11-C12-N14-B15 31°; hydrogen bond N8-H···O13 2.00 Å; hydrogen bond O17-H···O10 1.93 Å, 18.9
- 4: C1-C2-C3-C4 -93°; C5-C6-S7-N8 138°; C6-S7-N8-H26 128°; C6-C11-C12-O13 117°; C11-C12-N14-B15 -13°, 42.4

C=CO[C@@H](C=O)/C=C\C#CC

- 1: C1-C2-O3-C4 1°; C2-O3-C4-C5 159°; O3-C4-C5-O6 158°; O3-C4-C7-C8 132°, 0.0
- 2: C1-C2-O3-C4 1°; C2-O3-C4-C5 69°; O3-C4-C5-O6 -146°; O3-C4-C7-C8 148°, 0.2
- 3: C1-C2-O3-C4 174°; C2-O3-C4-C5 166°; O3-C4-C5-O6 153°; O3-C4-C7-C8 110°, 6.2
- 4: C1-C2-O3-C4 174°; C2-O3-C4-C5 69°; O3-C4-C5-O6 -3°; O3-C4-C7-C8 155°, 8.0
- 5: C1-C2-O3-C4 -174°; C2-O3-C4-C5 71°; O3-C4-C5-O6 -133°; O3-C4-C7-C8 151°, 9.7

C[Si](C)(C)c1ccnnc1C=O

- 1: C1-Si2-C5-C6 0°; N9-C10-C11-O12 180°, 0.0
- 2: C1-Si2-C5-C6 0°; N9-C10-C11-O12 0°, 31.2

CC(=O)CCC(=S)OCBr

- 1: C1-C2-C4-C5 -178°; C2-C4-C5-C6 -177°; C4-C5-C6-S7 -94°; C5-C6-O8-C9 -173°; C6-O8-C9-Br10 84°, 0.0
- 2: C1-C2-C4-C5 -161°; C2-C4-C5-C6 69°; C4-C5-C6-S7 9°; C5-C6-O8-C9 -179°; C6-O8-C9-Br10 179°, 0.9
- 3: C1-C2-C4-C5 142°; C2-C4-C5-C6 -82°; C4-C5-C6-S7 -122°; C5-C6-O8-C9 -173°; C6-O8-C9-Br10 84°, 1.4
- 4: C1-C2-C4-C5 175°; C2-C4-C5-C6 -60°; C4-C5-C6-S7 157°; C5-C6-O8-C9 -178°; C6-O8-C9-Br10 86°, 3.1
- 5: C1-C2-C4-C5 -179°; C2-C4-C5-C6 -178°; C4-C5-C6-S7 -101°; C5-C6-O8-C9 -177°; C6-O8-C9-Br10 179°, 6.9

CC(C)(C)BC[SiH3]

- 1: C1-C2-B5-C6 126°; C2-B5-C6-Si7 92°, 0.0
- 2: C1-C2-B5-C6 0°; C2-B5-C6-Si7 180°, 19.2
- 3: C1-C2-B5-C6 59°; C2-B5-C6-Si7 180°, 23.8

Cc1ccc(/C=C(\[C@@H]2CNCO2)[N+](=O)[O-])cc1C(C)C

- 1: C4-C5-C6-C7 147°; C6-C7-C8-C9 -142°; C6-C7-N13-O14 14°; C16-C17-C18-C19 -84°, 0.0
- 2: C4-C5-C6-C7 148°; C6-C7-C8-C9 -142°; C6-C7-N13-O14 -164°; C16-C17-C18-C19 -34°, 0.6
- 3: C4-C5-C6-C7 38°; C6-C7-C8-C9 -111°; C6-C7-N13-O14 144°; C16-C17-C18-C19 65°, 4.6
- 4: C4-C5-C6-C7 146°; C6-C7-C8-C9 -138°; C6-C7-N13-O14 24°; C16-C17-C18-C19 -70°, 6.7
- 5: C4-C5-C6-C7 96°; C6-C7-C8-C9 81°; C6-C7-N13-O14 -154°; C16-C17-C18-C19 -37°, 15.1